Calculated enthalpies of isomers (gas phase, 298.15 K):

C8H7BN2O2 (±0.2 kcal/mol):

isomer,relative enthalpy (kcal/mol)
OB(O)/C=C\C#Cc1ccnnc1,0.0
OB(O)/C=C/C#Cc1ccnnc1,0.7

C11H15NS2 (±0.6 kcal/mol):

isomer,relative enthalpy (kcal/mol)
C=CCCSSCc1ccc(N)cc1,0.0
c1cc(CSSCC2CCC2)ccn1,11.1
C=C[C@H](S/C=C/N(C)C)c1cccs1,35.9

C5H12N5P (±0.5 kcal/mol):

isomer,relative enthalpy (kcal/mol)
Cc1nnnn1CNP(C)C,0.0
CN(CP(C)C)c1nn[nH]n1,15.8

C8H14BrNOS (±0.2 kcal/mol):

isomer,relative enthalpy (kcal/mol)
Br[C@]12CCCCS[C@H]1OCNC2,0.0
Br[C@]12CCCCS[C@@H]1OCNC2,0.1

C7H6BrF3O2 (±0.6 kcal/mol):

isomer,relative enthalpy (kcal/mol)
FC(F)(F)O[C@H](Br)Cc1ccco1,0.0
FC(F)(F)OC[C@H](Br)c1ccco1,0.5

C5H9F3O3Si (±0.5 kcal/mol):

isomer,relative enthalpy (kcal/mol)
CC(=O)C[SiH2]OCOC(F)(F)F,0.0
CC(=O)O[C@H]([SiH3])COC(F)(F)F,27.2

C6H14BNO4 (±0.5 kcal/mol):

isomer,relative enthalpy (kcal/mol)
COCCN(C)C(=O)CB(O)O,0.0
OB(O)[C@H]1CCCN[C@@H](O)[C@H]1O,0.5
CO[C@]1(B(O)O)CCC[C@@H](O)N1,5.9

C8H7F3OS (±0.2 kcal/mol):

isomer,relative enthalpy (kcal/mol)
FC(F)(F)OC/C=C/c1cccs1,0.0
FC(F)(F)OC/C=C\c1cccs1,2.1